Computed reaction energies (gas phase, 298.15 K, from a machine-learned potential, ±3 kJ/mol)

| reaction | type | ΔH (kJ/mol) | ΔG (kJ/mol) |
| --- | --- | --- | --- |
| O=[N+]([O-])C1CCCC([N+](=O)[O-])O1 + ClCl = O=[N+]([O-])C1CC(Cl)CC([N+](=O)[O-])O1 + Cl | chlorination of a saturated carbon | -118.3 | -116.2 |
| O=[N+]([O-])C1CCCC([N+](=O)[O-])O1 + 3 [H][H] = NC1CCCC([N+](=O)[O-])O1 + 2 O | reduction of the nitro group with hydrogen | -475.0 | -460.2 |
| O=[N+]([O-])C1CCCC([N+](=O)[O-])O1 + ClCl = O=[N+]([O-])C1CCCC(Cl)([N+](=O)[O-])O1 + Cl | chlorination of a saturated carbon | -103.7 | -100.0 |